Enthalpies of homolysis, computed (isolated molecules, 298.15 K, some bonds left out, machine-learned potential, ±2 kJ/mol):

**C=Cc1coc(S(N)(=O)=O)c1N(C#N)C(C)=O**

bond,radicals formed,enthalpy of homolysis (kJ/mol)
C-C,[CH]=C + CC(=O)N(C#N)c1[c]coc1S(N)(=O)=O,522.6
C-H,C=Cc1[c]oc(S(N)(=O)=O)c1N(C#N)C(C)=O + [H],504.6
C-H,[CH]=Cc1coc(S(N)(=O)=O)c1N(C#N)C(C)=O + [H],464.0
N-H,C=Cc1coc(S([NH])(=O)=O)c1N(C#N)C(C)=O + [H],462.6
C-N,C=Cc1[c]c(S(N)(=O)=O)oc1 + CC(=O)[N]C#N,447.6
C-H,C=[C]c1coc(S(N)(=O)=O)c1N(C#N)C(C)=O + [H],439.1
C-H,[CH2]C(=O)N(C#N)c1c(C=C)coc1S(N)(=O)=O + [H],421.8
C-N,C=Cc1coc(S(N)(=O)=O)c1[N]C(C)=O + [C]#N,414.4
C-C,C=Cc1coc(S(N)(=O)=O)c1N([C]=O)C#N + [CH3],403.0
C-S,C=Cc1co[c]c1N(C#N)C(C)=O + N[S](=O)=O,389.4
N-S,C=Cc1coc([S](=O)=O)c1N(C#N)C(C)=O + [NH2],345.1
C-N,C=Cc1coc(S(N)(=O)=O)c1[N]C#N + C[C]=O,312.2

**C=Cc1csnn1**

bond,radicals formed,enthalpy of homolysis (kJ/mol)
C-C,[CH]=C + [c]1csnn1,507.1
C-H,C=Cc1[c]snn1 + [H],497.5
C-H,[CH]=Cc1csnn1 + [H],467.7

**C=Cc1n[nH]c(C(C)C(F)(F)F)n1**

bond,radicals formed,enthalpy of homolysis (kJ/mol)
C-F,C=Cc1n[nH]c(C(C)[C](F)F)n1 + [F],533.0
C-C,[CH]=C + CC(c1n[c]n[nH]1)C(F)(F)F,522.4
C-H,[CH]=Cc1n[nH]c(C(C)C(F)(F)F)n1 + [H],472.0
C-H,C=[C]c1n[nH]c(C(C)C(F)(F)F)n1 + [H],468.3
C-C,C=Cc1n[c][nH]n1 + C[CH]C(F)(F)F,458.0
C-H,[CH2]C(c1nc(C=C)n[nH]1)C(F)(F)F + [H],432.8
N-H,C=CC1=N[N]C(C(C)C(F)(F)F)=N1 + [H],423.3
C-H,C=Cc1n[nH]c([C](C)C(F)(F)F)n1 + [H],374.7
C-C,C=Cc1n[nH]c([CH]C)n1 + F[C](F)F,365.3
C-C,C=Cc1n[nH]c([CH]C(F)(F)F)n1 + [CH3],344.6